Computed reaction enthalpies from bond strengths (isolated molecules, 298.15 K, bond dissociation enthalpies in kJ/mol, machine-learned potential, ±2 kJ/mol):

O=NOCCCCc1ccccc1 + F -> Fc1ccccc1 + CCCCON=O: ΔH 46 kJ/mol
  broken: C-C in O=NOCCCCc1ccccc1 431, F-H in F 570
  formed: C-F in Fc1ccccc1 530, C-H in CCCCON=O 425

CCCOc1cccc(S)c1 + S -> CCCS + Oc1cccc(S)c1: ΔH -17 kJ/mol
  broken: C-O in CCCOc1cccc(S)c1 284, S-H in S 380
  formed: C-S in CCCS 313, O-H in Oc1cccc(S)c1 368